Conformers (calculated, isolated molecules, atoms numbered as in the SMILES, hydrogens last, ±0.4 kJ/mol)

**C#CCNc1cccc(C#C)c1**

conformer: shape | ΔE (kJ/mol)
1: C2-C3-N4-C5 61°; C3-N4-C5-C6 -162° | 0.00
2: C2-C3-N4-C5 61°; C3-N4-C5-C6 20° | 0.26
3: C2-C3-N4-C5 -170°; C3-N4-C5-C6 -19° | 1.76
4: C2-C3-N4-C5 82°; C3-N4-C5-C6 162° | 4.26
5: C2-C3-N4-C5 -82°; C3-N4-C5-C6 20° | 4.31

**Cc1ccc([C@@H]2COC(=O)[C@@H]2C(N)=O)cc1**

1: C4-C5-C6-C7 -149°; C9-C11-C12-N13 7°; C11-C12-N13-H26 5°; hydrogen bond N13-H···O10 2.01 Å | 0.00
2: C4-C5-C6-C7 42°; C9-C11-C12-N13 132°; C11-C12-N13-H26 -6° | 13.75
3: C4-C5-C6-C7 42°; C9-C11-C12-N13 131°; C11-C12-N13-H26 -177° | 13.81
4: C4-C5-C6-C7 169°; C9-C11-C12-N13 78°; C11-C12-N13-H26 -167° | 16.51

**C=C(C)CC(=O)C#N**

1: C1-C2-C4-C5 103°; C2-C4-C5-O6 102° | 0.00
2: C1-C2-C4-C5 112°; C2-C4-C5-O6 -3° | 1.37
3: C1-C2-C4-C5 20°; C2-C4-C5-O6 -109° | 3.92

15
C=C(C)CC(=O)C#N conformer 1, 0.00 kJ/mol
C 1.0161 -1.2469 0.7670
C 0.1109 -0.7248 -0.0613
C 0.1602 -0.8919 -1.5494
C -1.0208 0.1281 0.4666
C -0.6987 1.5754 0.1985
O -1.1627 2.2400 -0.6917
C 0.3155 2.1606 1.1067
N 1.0868 2.6027 1.8476
H 1.8420 -1.8332 0.3899
H 0.9537 -1.1006 1.8363
H -0.7327 -1.4085 -1.9046
H 0.1865 0.0759 -2.0530
H 1.0350 -1.4629 -1.8499
H -1.9565 -0.0969 -0.0429
H -1.1352 -0.0172 1.5402

15
C=C(C)CC(=O)C#N conformer 2, 1.37 kJ/mol
C 0.6359 -1.7540 0.8642
C -0.0117 -0.8735 0.1015
C -0.4946 -1.1899 -1.2810
C -0.3092 0.5052 0.6149
C 0.4557 1.5941 -0.0941
O 1.2845 1.4373 -0.9514
C 0.1145 2.9641 0.3596
N -0.1749 4.0194 0.7364
H 0.9685 -1.5002 1.8613
H 0.8492 -2.7512 0.5061
H -0.2494 -2.2134 -1.5538
H -1.5773 -1.0657 -1.3469
H -0.0414 -0.5192 -2.0103
H -0.0775 0.5971 1.6789
H -1.3721 0.7499 0.5145

15
C=C(C)CC(=O)C#N conformer 3, 3.92 kJ/mol
C -0.8128 1.3152 -0.2507
C 0.2709 0.5391 -0.2809
C 1.3533 0.6976 -1.3041
C 0.5145 -0.5540 0.7358
C -0.7406 -0.9835 1.4353
O -1.0115 -0.7503 2.5852
C -1.6961 -1.7463 0.5974
N -2.4197 -2.3652 -0.0603
H -0.9479 2.0970 -0.9842
H -1.5860 1.2063 0.4976
H 1.1501 1.5378 -1.9633
H 1.4444 -0.2057 -1.9094
H 2.3185 0.8604 -0.8217
H 1.2246 -0.2230 1.4940
H 0.9383 -1.4253 0.2291

**CC(=O)ON1C[C@@H](C(C)C)CC1=O**

1: C1-C2-O4-N5 -172°; C2-O4-N5-C6 -79°; C6-C7-C8-C9 66° | 0.00
2: C1-C2-O4-N5 174°; C2-O4-N5-C6 106°; C6-C7-C8-C9 -57° | 0.88
3: C1-C2-O4-N5 -175°; C2-O4-N5-C6 -92°; C6-C7-C8-C9 56° | 3.96
4: C1-C2-O4-N5 174°; C2-O4-N5-C6 94°; C6-C7-C8-C9 -61° | 7.34
5: C1-C2-O4-N5 173°; C2-O4-N5-C6 107°; C6-C7-C8-C9 64° | 7.37

**CC(=O)CC[C@@H](C(C)=O)C(=O)O**

1: C1-C2-C4-C5 171°; C2-C4-C5-C6 -69°; C4-C5-C6-C7 164°; C5-C6-C7-C8 -88°; C5-C6-C10-O11 85°; hydrogen bond O12-H···O9 1.74 Å | 0.00
2: C1-C2-C4-C5 158°; C2-C4-C5-C6 -82°; C4-C5-C6-C7 56°; C5-C6-C7-C8 86°; C5-C6-C10-O11 -11° | 7.13
3: C1-C2-C4-C5 179°; C2-C4-C5-C6 -69°; C4-C5-C6-C7 171°; C5-C6-C7-C8 -129°; C5-C6-C10-O11 -2° | 8.46
4: C1-C2-C4-C5 -101°; C2-C4-C5-C6 -60°; C4-C5-C6-C7 180°; C5-C6-C7-C8 175°; C5-C6-C10-O11 -91°; hydrogen bond O12-H···O3 1.80 Å | 8.73
5: C1-C2-C4-C5 -156°; C2-C4-C5-C6 85°; C4-C5-C6-C7 180°; C5-C6-C7-C8 -90°; C5-C6-C10-O11 84°; hydrogen bond O12-H···O9 1.77 Å | 10.66

**CS(=O)(=O)[C@@H]1C[C@@H]1c1cccs1**

1: C1-S2-C5-C6 132°; C6-C7-C8-C9 -5° | 0.00
2: C1-S2-C5-C6 141°; C6-C7-C8-C9 -168° | 4.65
3: C1-S2-C5-C6 -93°; C6-C7-C8-C9 -136° | 8.20
4: C1-S2-C5-C6 23°; C6-C7-C8-C9 -137° | 11.31
5: C1-S2-C5-C6 31°; C6-C7-C8-C9 34° | 15.07